Computed positions (Å), relaxed molecules. Atoms in no particular order

atom x y z
C1 -0.182 0.097 1.749
H2 -1.263 0.163 1.612
H3 -0.152 -0.798 3.683
C4 0.190 -1.049 2.678
O5 -0.172 0.825 -0.479
F6 0.408 3.097 -4.221
H7 -0.505 1.357 -4.610
H8 0.136 1.057 2.158
C9 0.465 -0.028 0.395
H10 -1.509 -2.307 2.211
H11 -0.069 -2.651 1.247
H12 1.189 1.239 -4.058
O13 1.389 -0.725 0.105
H14 -0.152 -3.174 2.925
C15 0.242 1.755 -3.922
H16 1.275 -1.135 2.718
N17 0.429 0.837 -1.752
C18 -0.420 -2.373 2.239
C19 -0.218 1.627 -2.511
H20 -1.081 2.191 -2.168

Bonds of each atom but hydrogen, with their lengths:
C1: H2 1.092, C4 1.521, H8 1.091, C9 1.506
C4: C1 1.521, H3 1.091, H16 1.089, C18 1.522
O5: C9 1.377, N17 1.408
F6: C15 1.385
C9: C1 1.506, O5 1.377, O13 1.193
O13: C9 1.193
C15: F6 1.385, H7 1.091, H12 1.087, C19 1.490
N17: O5 1.408, C19 1.272
C18: C4 1.522, H10 1.091, H11 1.088, H14 1.088
C19: C15 1.490, N17 1.272, H20 1.087

Double bonds: C9=O13, N17=C19

N17=C19 E: O5 and C15 on opposite sides

SMILES: CCCC(=O)O/N=C/CF

Atoms in the order of the SMILES: C18, C4, C1, C9, O13, O5, N17, C19, C15, F6


atom x y z
C1 0.341 2.760 -1.607
H2 -2.490 -0.825 0.361
H3 0.830 2.205 -2.408
H4 0.607 -1.710 -0.688
H5 -1.994 -1.073 2.027
O6 0.879 2.289 0.668
H7 -0.742 0.861 1.707
H8 -1.252 -0.699 -1.582
C9 2.114 -0.541 0.990
C10 0.278 1.943 -0.338
H11 -0.853 0.797 -2.397
H12 0.921 3.649 -1.388
N13 -0.463 0.795 -0.348
H14 -2.305 0.712 -1.398
H15 0.531 -1.120 2.272
H16 2.666 -0.115 1.822
C17 -1.265 0.384 -1.484
C18 0.653 -0.748 1.252
O19 1.422 -2.836 0.796
C20 0.414 -1.943 0.369
H21 2.304 0.023 0.078
C22 -0.562 0.109 0.943
H23 -1.397 -2.756 -0.131
C24 -1.631 -1.013 1.001
H25 -0.650 3.048 -1.952
N26 -0.948 -2.289 0.642
O27 2.597 -1.911 0.795

Bonds of each atom but hydrogen, with their lengths:
C1: H3 1.090, C10 1.511, H12 1.084, H25 1.088
O6: C10 1.222
C9: H16 1.086, C18 1.499, H21 1.089, O27 1.466
C10: C1 1.511, O6 1.222, N13 1.366
N13: C10 1.366, C17 1.450, C22 1.465
C17: H8 1.088, H11 1.083, N13 1.450, H14 1.094
C18: C9 1.499, H15 1.093, C20 1.505, C22 1.519
O19: C20 1.413, O27 1.495
C20: H4 1.099, C18 1.505, O19 1.413, N26 1.432
C22: H7 1.087, N13 1.465, C18 1.519, C24 1.551
C24: H2 1.088, H5 1.090, C22 1.551, N26 1.491
N26: C20 1.432, H23 1.009, C24 1.491
O27: C9 1.466, O19 1.495

Double bond: O6=C10

SMILES: CC(=O)N(C)[C@H]1CN[C@@H]2OOC[C@@H]12

Atoms in the order of the SMILES: C1, C10, O6, N13, C17, C22, C24, N26, C20, O19, O27, C9, C18


atom x y z
H1 -0.548 2.373 -2.025
H2 0.702 1.836 -0.894
O3 1.570 0.347 1.274
H4 1.341 -1.935 1.077
O5 0.529 -2.348 0.771
C6 -0.083 -1.432 -0.116
S7 -1.508 0.962 -0.416
H8 -0.887 -1.961 -0.620
C9 -0.158 1.519 -1.478
H10 0.137 0.751 -2.188
H11 0.628 -1.085 -0.867
C12 -0.660 -0.246 0.638
C13 0.380 0.514 1.416
H14 -0.010 1.286 2.099
H15 -1.435 -0.580 1.332

Bonds of each atom but hydrogen, with their lengths:
O3: C13 1.210
O5: H4 0.961, C6 1.414
C6: O5 1.414, H8 1.086, H11 1.091, C12 1.519
S7: C9 1.806, C12 1.814
C9: H1 1.087, H2 1.087, S7 1.806, H10 1.087
C12: C6 1.519, S7 1.814, C13 1.505, H15 1.093
C13: O3 1.210, C12 1.505, H14 1.102

Double bond: O3=C13

C12 [C@H]: H15, C13, C6 anticlockwise seen from S7

SMILES: CS[C@H](C=O)CO

Atoms in the order of the SMILES: C9, S7, C12, C13, O3, C6, O5